Calculated effects of one substituent (isolated molecules, 298.15 K, ±0.6 kcal/mol):

Bond dissociation enthalpy:

{"substituent": "carbamoyl", "molecule": "CC(C)(C)c1ccc2c(C(N)=O)c[nH]c2c1", "product": "CC(C)(C)c1c[c]c2c(C(N)=O)c[nH]c2c1 + [H]", "bond_dissociation_enthalpy_kcal_per_mol": 110.8}
{"substituent": "vinyl", "molecule": "C=Cc1c[nH]c2cc(C(C)(C)C)ccc12", "product": "C=Cc1c[nH]c2cc(C(C)(C)C)c[c]c12 + [H]", "bond_dissociation_enthalpy_kcal_per_mol": 111.4}
{"substituent": "tert-butyl", "molecule": "CC(C)(C)c1ccc2c(C(C)(C)C)c[nH]c2c1", "product": "CC(C)(C)c1c[c]c2c(C(C)(C)C)c[nH]c2c1 + [H]", "bond_dissociation_enthalpy_kcal_per_mol": 111.5}
{"substituent": "dimethylamino", "molecule": "CN(C)c1c[nH]c2cc(C(C)(C)C)ccc12", "product": "CN(C)c1c[nH]c2cc(C(C)(C)C)c[c]c12 + [H]", "bond_dissociation_enthalpy_kcal_per_mol": 112.1}
{"substituent": "acetamido", "molecule": "CC(=O)Nc1c[nH]c2cc(C(C)(C)C)ccc12", "product": "CC(=O)Nc1c[nH]c2cc(C(C)(C)C)c[c]c12 + [H]", "bond_dissociation_enthalpy_kcal_per_mol": 112.1}
{"substituent": "cyclopropyl", "molecule": "CC(C)(C)c1ccc2c(C3CC3)c[nH]c2c1", "product": "CC(C)(C)c1c[c]c2c(C3CC3)c[nH]c2c1 + [H]", "bond_dissociation_enthalpy_kcal_per_mol": 112.2}
{"substituent": "aminomethyl", "molecule": "CC(C)(C)c1ccc2c(CN)c[nH]c2c1", "product": "CC(C)(C)c1c[c]c2c(CN)c[nH]c2c1 + [H]", "bond_dissociation_enthalpy_kcal_per_mol": 112.2}
{"substituent": "hydroxy", "molecule": "CC(C)(C)c1ccc2c(O)c[nH]c2c1", "product": "CC(C)(C)c1c[c]c2c(O)c[nH]c2c1 + [H]", "bond_dissociation_enthalpy_kcal_per_mol": 112.3}
{"substituent": "isopropyl", "molecule": "CC(C)c1c[nH]c2cc(C(C)(C)C)ccc12", "product": "CC(C)c1c[nH]c2cc(C(C)(C)C)c[c]c12 + [H]", "bond_dissociation_enthalpy_kcal_per_mol": 112.3}
{"substituent": "ethyl", "molecule": "CCc1c[nH]c2cc(C(C)(C)C)ccc12", "product": "CCc1c[nH]c2cc(C(C)(C)C)c[c]c12 + [H]", "bond_dissociation_enthalpy_kcal_per_mol": 112.5}
{"substituent": "amino", "molecule": "CC(C)(C)c1ccc2c(N)c[nH]c2c1", "product": "CC(C)(C)c1c[c]c2c(N)c[nH]c2c1 + [H]", "bond_dissociation_enthalpy_kcal_per_mol": 112.6}
{"substituent": "methyl", "molecule": "Cc1c[nH]c2cc(C(C)(C)C)ccc12", "product": "Cc1c[nH]c2cc(C(C)(C)C)c[c]c12 + [H]", "bond_dissociation_enthalpy_kcal_per_mol": 112.7}
{"substituent": "H", "molecule": "CC(C)(C)c1ccc2cc[nH]c2c1", "product": "CC(C)(C)c1c[c]c2cc[nH]c2c1 + [H]", "bond_dissociation_enthalpy_kcal_per_mol": 112.7}
{"substituent": "acetyl", "molecule": "CC(=O)c1c[nH]c2cc(C(C)(C)C)ccc12", "product": "CC(=O)c1c[nH]c2cc(C(C)(C)C)c[c]c12 + [H]", "bond_dissociation_enthalpy_kcal_per_mol": 112.8}
{"substituent": "hydroxymethyl", "molecule": "CC(C)(C)c1ccc2c(CO)c[nH]c2c1", "product": "CC(C)(C)c1c[c]c2c(CO)c[nH]c2c1 + [H]", "bond_dissociation_enthalpy_kcal_per_mol": 113.1}
{"substituent": "methylthio", "molecule": "CSc1c[nH]c2cc(C(C)(C)C)ccc12", "product": "CSc1c[nH]c2cc(C(C)(C)C)c[c]c12 + [H]", "bond_dissociation_enthalpy_kcal_per_mol": 113.3}
{"substituent": "acetoxy", "molecule": "CC(=O)Oc1c[nH]c2cc(C(C)(C)C)ccc12", "product": "CC(=O)Oc1c[nH]c2cc(C(C)(C)C)c[c]c12 + [H]", "bond_dissociation_enthalpy_kcal_per_mol": 113.5}
{"substituent": "methoxy", "molecule": "COc1c[nH]c2cc(C(C)(C)C)ccc12", "product": "COc1c[nH]c2cc(C(C)(C)C)c[c]c12 + [H]", "bond_dissociation_enthalpy_kcal_per_mol": 113.6}
{"substituent": "mercapto", "molecule": "CC(C)(C)c1ccc2c(S)c[nH]c2c1", "product": "CC(C)(C)c1c[c]c2c(S)c[nH]c2c1 + [H]", "bond_dissociation_enthalpy_kcal_per_mol": 113.6}
{"substituent": "fluoro", "molecule": "CC(C)(C)c1ccc2c(F)c[nH]c2c1", "product": "CC(C)(C)c1c[c]c2c(F)c[nH]c2c1 + [H]", "bond_dissociation_enthalpy_kcal_per_mol": 113.7}
{"substituent": "ethynyl", "molecule": "C#Cc1c[nH]c2cc(C(C)(C)C)ccc12", "product": "C#Cc1c[nH]c2cc(C(C)(C)C)c[c]c12 + [H]", "bond_dissociation_enthalpy_kcal_per_mol": 113.7}
{"substituent": "trifluoromethyl", "molecule": "CC(C)(C)c1ccc2c(C(F)(F)F)c[nH]c2c1", "product": "CC(C)(C)c1c[c]c2c(C(F)(F)F)c[nH]c2c1 + [H]", "bond_dissociation_enthalpy_kcal_per_mol": 113.8}
{"substituent": "chloro", "molecule": "CC(C)(C)c1ccc2c(Cl)c[nH]c2c1", "product": "CC(C)(C)c1c[c]c2c(Cl)c[nH]c2c1 + [H]", "bond_dissociation_enthalpy_kcal_per_mol": 113.8}
{"substituent": "bromo", "molecule": "CC(C)(C)c1ccc2c(Br)c[nH]c2c1", "product": "CC(C)(C)c1c[c]c2c(Br)c[nH]c2c1 + [H]", "bond_dissociation_enthalpy_kcal_per_mol": 113.8}
{"substituent": "methoxycarbonyl", "molecule": "COC(=O)c1c[nH]c2cc(C(C)(C)C)ccc12", "product": "COC(=O)c1c[nH]c2cc(C(C)(C)C)c[c]c12 + [H]", "bond_dissociation_enthalpy_kcal_per_mol": 114.0}
{"substituent": "cyano", "molecule": "CC(C)(C)c1ccc2c(C#N)c[nH]c2c1", "product": "CC(C)(C)c1c[c]c2c(C#N)c[nH]c2c1 + [H]", "bond_dissociation_enthalpy_kcal_per_mol": 114.1}
{"substituent": "formyl", "molecule": "CC(C)(C)c1ccc2c(C=O)c[nH]c2c1", "product": "CC(C)(C)c1c[c]c2c(C=O)c[nH]c2c1 + [H]", "bond_dissociation_enthalpy_kcal_per_mol": 114.1}
{"substituent": "methylsulfonyl", "molecule": "CC(C)(C)c1ccc2c(S(C)(=O)=O)c[nH]c2c1", "product": "CC(C)(C)c1c[c]c2c(S(C)(=O)=O)c[nH]c2c1 + [H]", "bond_dissociation_enthalpy_kcal_per_mol": 114.2}
{"substituent": "carboxy", "molecule": "CC(C)(C)c1ccc2c(C(=O)O)c[nH]c2c1", "product": "CC(C)(C)c1c[c]c2c(C(=O)O)c[nH]c2c1 + [H]", "bond_dissociation_enthalpy_kcal_per_mol": 114.4}
{"substituent": "nitro", "molecule": "CC(C)(C)c1ccc2c([N+](=O)[O-])c[nH]c2c1", "product": "CC(C)(C)c1c[c]c2c([N+](=O)[O-])c[nH]c2c1 + [H]", "bond_dissociation_enthalpy_kcal_per_mol": 114.8}

Deprotonation enthalpy:

{"substituent": "nitro", "molecule": "O=[N+]([O-])CNc1cccc(S)c1", "product": "O=[N+]([O-])[CH-]Nc1cccc(S)c1", "deprotonation_enthalpy_kcal_per_mol": 345.3}
{"substituent": "formyl", "molecule": "O=CCNc1cccc(S)c1", "product": "O=C[CH-]Nc1cccc(S)c1", "deprotonation_enthalpy_kcal_per_mol": 349.4}
{"substituent": "acetyl", "molecule": "CC(=O)CNc1cccc(S)c1", "product": "CC(=O)[CH-]Nc1cccc(S)c1", "deprotonation_enthalpy_kcal_per_mol": 351.7}
{"substituent": "carboxy", "molecule": "O=C(O)CNc1cccc(S)c1", "product": "O=C(O)[CH-]Nc1cccc(S)c1", "deprotonation_enthalpy_kcal_per_mol": 355.6}
{"substituent": "methylsulfonyl", "molecule": "CS(=O)(=O)CNc1cccc(S)c1", "product": "CS(=O)(=O)[CH-]Nc1cccc(S)c1", "deprotonation_enthalpy_kcal_per_mol": 357.3}
{"substituent": "methoxycarbonyl", "molecule": "COC(=O)CNc1cccc(S)c1", "product": "COC(=O)[CH-]Nc1cccc(S)c1", "deprotonation_enthalpy_kcal_per_mol": 358.9}
{"substituent": "cyano", "molecule": "N#CCNc1cccc(S)c1", "product": "N#C[CH-]Nc1cccc(S)c1", "deprotonation_enthalpy_kcal_per_mol": 359.4}
{"substituent": "carbamoyl", "molecule": "NC(=O)CNc1cccc(S)c1", "product": "NC(=O)[CH-]Nc1cccc(S)c1", "deprotonation_enthalpy_kcal_per_mol": 363.5}